**Binding of pairs of molecules (computed, isolated molecules, best geometry found, against the relaxed molecules far apart, ±0.004 eV)**

pair: binding energy (eV) | closest contact
- C[P@@H]SC with formaldehyde, C=O: 0.150 | H···O 2.44 Å
- O=[N+]([O-])C[P@@H]Cl with formaldehyde, C=O: 0.179 | H···O 2.29 Å
- CC=C=CSC with benzene, c1ccccc1: 0.179 | H···H 2.58 Å
- CC(C)[C@@H]1C=N1 with dimethyl sulfide, CSC: 0.202 | H···H 2.57 Å
- ethylene glycol, OCCO with chlorobenzene, Clc1ccccc1: 0.203 | H···Cl 2.63 Å
- [SiH3]/C=C/CS with acetic acid, CC(=O)O: 0.208 | S···H 2.39 Å
- N#C[C@@H](O)Cl with formaldehyde, C=O: 0.244 | H···O 2.43 Å
- OC[SiH3] with ammonia, N: 0.318 | H···N 1.93 Å
- C#C/C=C/S with 2-pyridone, O=c1cccc[nH]1: 0.332 | H···O 2.24 Å
- NC(=S)CC=O with dimethyl ether, COC: 0.350 | H···O 1.89 Å
- C=NCCF with hydrogen bromide, Br: 0.355 | N···H 1.64 Å
- hydronium, [OH3+] with neopentane, CC(C)(C)C: 0.679 | H···H 1.78 Å

15
C[P@@H]SC and C=O, binding energy 0.150 eV
C 2.106 -1.690 0.739
P 0.470 -1.230 0.031
S 0.622 0.864 -0.142
C -0.523 1.359 1.174
H 2.233 -2.769 0.648
H 2.931 -1.182 0.247
H 2.108 -1.435 1.798
H 0.790 -1.479 -1.323
H -1.524 0.990 0.966
H -0.534 2.446 1.175
H -0.176 1.004 2.140
C -2.115 0.779 -1.870
O -2.940 1.003 -1.019
H -1.780 -0.244 -2.096
H -1.666 1.584 -2.469

13
O=[N+]([O-])C[P@@H]Cl and C=O, binding energy 0.179 eV
O -3.123 0.886 -0.517
N -2.018 1.255 -0.172
O -1.528 2.357 -0.406
C -1.153 0.314 0.586
P 0.209 1.313 1.352
Cl 1.200 -0.319 2.170
H -1.771 -0.175 1.334
H -0.772 -0.414 -0.126
H 0.991 1.385 0.184
C 2.003 -1.660 -1.097
O 1.041 -0.994 -1.393
H 2.790 -1.882 -1.832
H 2.132 -2.064 -0.084